## Geometry, computed (isolated molecules, Å, at the energy minimum)

### CC[C@H](Br)CCC(F)(F)F, C6H10BrF3

20
C6H10BrF3
H -1.102 0.138 1.028
C -0.174 -0.318 0.685
H 0.505 1.248 -0.560
C -0.542 0.738 -3.020
H 1.078 -0.341 -1.052
F -1.549 0.672 -3.899
C -0.923 0.127 -1.702
H 1.813 -0.668 1.382
F -0.212 2.033 -2.899
H -1.205 -0.906 -1.895
H -0.338 0.040 3.453
Br -0.619 -2.228 0.559
C 0.206 0.204 -0.687
H 0.336 -1.569 3.199
C 0.548 -0.505 3.126
H 1.189 0.946 1.677
H -1.806 0.658 -1.346
F 0.508 0.118 -3.574
C 0.929 -0.117 1.707
H 1.358 -0.272 3.815

Rotational constants (GHz): 1.627, 0.401, 0.347

### FCC[C@H](F)Cl, C3H5ClF2

11
C3H5ClF2
H 1.699 0.909 -1.122
H 1.043 -1.118 0.129
C -0.914 -0.475 0.641
H -1.721 0.168 0.307
H 1.077 1.386 0.475
H -0.033 -0.879 -1.252
F -0.522 -0.050 1.881
C 0.823 0.923 -0.477
F -0.140 1.717 -1.088
C 0.272 -0.470 -0.290
Cl -1.583 -2.111 0.795

Rotational constants (GHz): 5.701, 1.443, 1.317